Computed enthalpies of isomers (isolated molecules, 298.15 K)

C10H18N2OS (±3 kJ/mol)

| isomer | enthalpy above the lowest of these (kJ/mol) |
| --- | --- |
| C1CC(CO[C@@]23CCN[C@@H]2SCN3)C1 | 216.5 |
| CC(C)N[C@@H]1CSC[C@@H](O)C[C@H]1C#N | 112.7 |
| O=C(N[C@@H]1CCCNC1)[C@H]1CCCS1 | 25.7 |
| O/N=C/[C@@H]1NCC[C@@H]2CCCCS[C@@H]21 | 238.4 |
| O=C(N[C@@H]1CCCS1)C1CCNCC1 | 31.0 |
| O=C(N[C@@H]1CCCSC1)[C@H]1CCCN1 | 23.0 |
| O/N=C/[C@@H]1CCN[C@H]2CCSC[C@@H]2C1 | 242.2 |
| CC[C@@H]1CCC[C@H](C#N)[C@@H](NO)SC1 | 262.5 |
| CC(=O)N[C@@H]1C[C@@H]2CCCS[C@H]2CN1 | 0.0 |
| CS[C@@H]1C[C@H](C(N)=O)[C@@H]2CNCC[C@H]21 | 24.6 |
| O/N=C/[C@@H]1CCC[C@H]2CSCN[C@@H]2C1 | 241.2 |
| C1CC[C@@H]2OCN[C@@]23NCSC[C@H]3C1 | 117.3 |

C16H23FN2O2S (±4 kJ/mol)

| isomer | enthalpy above the lowest of these (kJ/mol) |
| --- | --- |
| CONc1cc(N)c(CC(=O)[C@@H]2CCCCCCS2)c(F)c1 | 97.7 |
| CC(C)(C)[C@@H]1NO[C@@H](F)[C@@H]1NC(=O)CCSc1ccccc1 | 0.0 |

C6H12OSi (±0.8 kJ/mol)

| isomer | enthalpy above the lowest of these (kJ/mol) |
| --- | --- |
| [SiH3][C@@H]1CC[C@@H]1[C@@H]1CO1 | 2.6 |
| [SiH3][C@@H]1CC[C@H]1[C@H]1CO1 | 0.4 |
| [SiH3][C@@H]1CC[C@@H]1[C@H]1CO1 | 1.0 |
| [SiH3][C@@H]1CC[C@H]1[C@@H]1CO1 | 0.0 |

C13H15ClOS (±1.1 kJ/mol)

| isomer | enthalpy above the lowest of these (kJ/mol) |
| --- | --- |
| C=C[C@@H](OC/C=C\c1ccc(Cl)cc1)SC | 1.6 |
| C=C[C@@H](OC/C=C/c1ccc(Cl)cc1)SC | 0.0 |